Reaction enthalpies from bond strengths (calculated, isolated molecules, 298.15 K, bond dissociation enthalpies in kcal/mol, ±0.5 kcal/mol)

N#Cc1ccon1 + water (O) → N#CO + c1cnoc1; broken C-C in N#Cc1ccon1 132.9, O-H in water (O) 118.6; formed C-O in N#CO 117.6, C-H in c1cnoc1 117.2; ΔH 251.5 - 234.8 = 16.7 kcal/mol

C#CC(Cl)CCC=O + chloromethane (CCl) → C#CC(Cl)CCC + O=CCl; broken C-C in C#CC(Cl)CCC=O 84.5, C-Cl in chloromethane (CCl) 83.6; formed C-C in C#CC(Cl)CCC 89.7, C-Cl in O=CCl 82.9; ΔH 168.1 - 172.6 = -4.5 kcal/mol